# Isomers, computed (isolated molecules, 298.15 K)

## C10H9N3O2 (±0.2 kcal/mol)

isomer,enthalpy above the lowest of these (kcal/mol)
N#CC/C=N\OC(=O)Cc1ccncc1,0.0
N#CC/C=N/OC(=O)Cc1ccncc1,0.2

## C12H12F2O2 (±0.3 kcal/mol)

isomer,enthalpy above the lowest of these (kcal/mol)
COc1ccc(CC(=O)/C=C/C(F)F)cc1,0.0
COc1ccc(CC(=O)/C=C\C(F)F)cc1,1.4

## C6H12N2O2 (±0.2 kcal/mol)

isomer,enthalpy above the lowest of these (kcal/mol)
C/N=C(\CCOC)C(N)=O,0.0
C/N=C(/CCOC)C(N)=O,3.6

## C9H18 (±0.4 kcal/mol)

isomer,enthalpy above the lowest of these (kcal/mol)
CC[C@@H]1CCCC[C@H]1C,0.0
CC(C)/C=C/CC(C)C,15.7
C=CC[C@@H](C)CC(C)C,18.6